## Geometry (calculated, isolated molecules, Å, at the energy minimum)

### NC[C@@H]1O[C@H](C(F)(F)F)[C@H](F)C[C@@H]1C(F)(F)F, C8H10F7NO

27
NC[C@@H]1O[C@H](C(F)(F)F)[C@H](F)C[C@@H]1C(F)(F)F C8H10F7NO
N 0.5704 -1.3670 -2.7992
C 0.4665 1.0099 1.6641
C -0.6015 1.6944 0.8335
H -1.3223 -0.5036 -2.6779
H -1.0882 -1.7984 -1.5014
F 1.9117 -1.6394 2.1344
F -0.1295 0.1561 2.5727
F -3.1369 0.5615 1.1696
C -0.1477 0.0497 -0.9915
C -0.5936 -0.9701 -2.0153
H 1.9843 0.9674 0.1772
F 3.3614 -1.0590 0.6607
H 1.2239 -1.8565 -2.2018
C 2.4345 -0.5996 1.5057
F 3.0591 0.1672 2.4096
C 1.4069 0.2331 0.7563
C -1.2478 0.7911 -0.2260
O 0.7198 -0.6388 -0.0956
C -2.3483 -0.1073 0.3172
H -0.1242 2.5240 0.3078
H -1.7663 1.4368 -0.9371
H -1.3501 2.1194 1.4980
H 1.0339 1.7466 2.2333
F -1.9125 -1.1945 0.9420
H 0.2967 -2.0124 -3.5268
F -3.1404 -0.5217 -0.6882
H 0.4403 0.8112 -1.5212

Rotational constants (GHz): 0.702, 0.364, 0.286

### CSc1cc(F)cc(-c2ccccc2)c1, C13H11FS

26
CSc1cc(F)cc(-c2ccccc2)c1 C13H11FS
H 2.0285 4.1571 -1.6465
H -1.6818 0.8992 -1.7417
C 0.5007 -0.5342 2.3712
C 1.2142 3.4467 -1.6700
H -1.4235 -4.2764 2.2719
C 0.0824 -1.8014 2.0010
F 0.8750 -0.3445 3.6480
C -0.8403 2.6564 -2.6358
H -1.6398 2.7591 -3.3558
H 0.8508 1.5065 1.8612
C 0.1356 0.3347 0.1796
C 0.1976 3.5816 -2.6093
H -1.0859 -5.5944 1.1386
H 0.0778 -2.5869 2.7396
C -0.2869 -0.9300 -0.2202
H -0.5760 -1.0967 -1.2494
C -0.7588 -4.6157 1.4808
H 1.9980 2.2827 -0.0500
H 0.2130 4.4012 -3.3134
C 0.1565 1.4572 -0.7837
C 1.1930 2.3939 -0.7637
S -0.8561 -3.5439 0.0444
C 0.5403 0.5361 1.5042
C -0.3159 -1.9987 0.6812
H 0.2618 -4.6920 1.8486
C -0.8602 1.6025 -1.7308

Rotational constants (GHz): 0.981, 0.288, 0.229